**Conformers (calculated, gas phase, atoms numbered as in the SMILES, hydrogens last, ±0.4 kJ/mol)**

NCNc1cncc(OC(=O)[C@@H]2CC[C@@H](NN)CC2)c1:

conformer: shape | energy above the lowest (kJ/mol)
- 1: H21-N1-C2-N3 -166°; N1-C2-N3-C4 175°; C2-N3-C4-C5 -165°; C7-C8-O9-C10 77°; C8-O9-C10-O11 2°; C10 on C12 equatorial; N16 on C15 equatorial | 0.00
- 2: H21-N1-C2-N3 -92°; N1-C2-N3-C4 151°; C2-N3-C4-C5 23°; C7-C8-O9-C10 -128°; C8-O9-C10-O11 1°; C10 on C12 equatorial; N16 on C15 equatorial | 1.82
- 3: H21-N1-C2-N3 -74°; N1-C2-N3-C4 -175°; C2-N3-C4-C5 165°; C7-C8-O9-C10 -65°; C8-O9-C10-O11 -4°; C10 on C12 equatorial; N16 on C15 equatorial | 1.85
- 4: H21-N1-C2-N3 -165°; N1-C2-N3-C4 175°; C2-N3-C4-C5 15°; C7-C8-O9-C10 129°; C8-O9-C10-O11 3°; C10 on C12 equatorial; N16 on C15 equatorial | 3.63
- 5: H21-N1-C2-N3 54°; N1-C2-N3-C4 176°; C2-N3-C4-C5 17°; C7-C8-O9-C10 -122°; C8-O9-C10-O11 0°; C10 on C12 equatorial; N16 on C15 equatorial | 4.29

NCNc1nc(F)no1:

- 1: H10-N1-C2-N3 -63°; N1-C2-N3-C4 65°; C2-N3-C4-N5 8° | 0.00
- 2: H10-N1-C2-N3 65°; N1-C2-N3-C4 -66°; C2-N3-C4-N5 168° | 4.20
- 3: H10-N1-C2-N3 81°; N1-C2-N3-C4 -72°; C2-N3-C4-N5 -15° | 4.51
- 4: H10-N1-C2-N3 -80°; N1-C2-N3-C4 75°; C2-N3-C4-N5 -165° | 9.31

NCNc1nnc(SCC(F)(F)F)s1:

- 1: H15-N1-C2-N3 65°; N1-C2-N3-C4 -74°; C2-N3-C4-N5 12°; N6-C7-S8-C9 -20°; C7-S8-C9-C10 -90° | 0.00
- 2: H15-N1-C2-N3 163°; N1-C2-N3-C4 68°; C2-N3-C4-N5 10°; N6-C7-S8-C9 -14°; C7-S8-C9-C10 -92° | 1.92
- 3: H15-N1-C2-N3 -162°; N1-C2-N3-C4 -68°; C2-N3-C4-N5 -10°; N6-C7-S8-C9 -12°; C7-S8-C9-C10 -94° | 2.31
- 4: H15-N1-C2-N3 62°; N1-C2-N3-C4 -62°; C2-N3-C4-N5 -10°; N6-C7-S8-C9 -3°; C7-S8-C9-C10 -180° | 2.77
- 5: H15-N1-C2-N3 62°; N1-C2-N3-C4 -64°; C2-N3-C4-N5 148°; N6-C7-S8-C9 -23°; C7-S8-C9-C10 -90° | 3.48

NCOB(O)[C@]1(Cl)CCC[C@@H]1S(N)(=O)=O:

- 1: H16-N1-C2-O3 64°; N1-C2-O3-B4 -68°; C2-O3-B4-O5 -9°; O3-B4-O5-H20 -176°; O3-B4-C6-Cl7 172° | 0.00
- 2: H16-N1-C2-O3 58°; N1-C2-O3-B4 75°; C2-O3-B4-O5 -12°; O3-B4-O5-H20 -176°; O3-B4-C6-Cl7 151° | 9.84
- 3: H16-N1-C2-O3 145°; N1-C2-O3-B4 73°; C2-O3-B4-O5 -6°; O3-B4-O5-H20 -179°; O3-B4-C6-Cl7 173° | 15.08
- 4: H16-N1-C2-O3 -58°; N1-C2-O3-B4 -87°; C2-O3-B4-O5 3°; O3-B4-O5-H20 -9°; O3-B4-C6-Cl7 -57° | 23.76

NCOB(O)[C@H]1OCO[C@]2(Cl)[C@H]1[C@@H](C[C@@H]1CCCCO1)CC[C@H]2F:

- 1: H25-N1-C2-O3 92°; N1-C2-O3-B4 -68°; C2-O3-B4-O5 -1°; O3-B4-O5-H29 -178°; O3-B4-C6-O7 177°; hydrogen bond O5-H···O7 2.15 Å | 0.00
- 2: H25-N1-C2-O3 59°; N1-C2-O3-B4 173°; C2-O3-B4-O5 4°; O3-B4-O5-H29 0°; O3-B4-C6-O7 21° | 41.79

NCOB(O)[C@H]1OCO[C@]2(Cl)[C@@H]1[C@H](C[C@@H]1CCCCO1)CC[C@H]2F:

- 1: H25-N1-C2-O3 57°; N1-C2-O3-B4 155°; C2-O3-B4-O5 0°; O3-B4-O5-H29 -1°; O3-B4-C6-O7 -65°; hydrogen bond N1-H···O20 2.25 Å | 0.00
- 2: H25-N1-C2-O3 -66°; N1-C2-O3-B4 69°; C2-O3-B4-O5 5°; O3-B4-O5-H29 175°; O3-B4-C6-O7 -103° | 2.27
- 3: H25-N1-C2-O3 -59°; N1-C2-O3-B4 84°; C2-O3-B4-O5 4°; O3-B4-O5-H29 5°; O3-B4-C6-O7 -79° | 5.76
- 4: H25-N1-C2-O3 -73°; N1-C2-O3-B4 -52°; C2-O3-B4-O5 14°; O3-B4-O5-H29 9°; O3-B4-C6-O7 96°; hydrogen bond O5-H···N1 1.95 Å | 16.29
- 5: H25-N1-C2-O3 92°; N1-C2-O3-B4 -71°; C2-O3-B4-O5 1°; O3-B4-O5-H29 174°; O3-B4-C6-O7 -57° | 20.20